Geometry of CC[C@H]1SCC[C@@H]1Cc1cccc(Cc2cccnc2)c1, C19H23NS (computed, gas phase, Å, at the energy minimum):

44
CC[C@H]1SCC[C@@H]1Cc1cccc(Cc2cccnc2)c1
C 3.02 -0.07 -0.99
C 2.23 -0.03 0.31
C 1.31 -1.23 0.48
S 2.23 -2.82 0.55
C 1.84 -3.14 2.30
C 1.32 -1.82 2.86
C 0.47 -1.17 1.76
C -0.88 -1.87 1.61
C -1.71 -1.32 0.47
C -2.29 -2.17 -0.47
C -3.01 -1.65 -1.54
C -3.13 -0.28 -1.71
C -2.55 0.59 -0.78
C -2.58 2.09 -0.97
C -1.18 2.64 -1.09
C -0.36 2.31 -2.17
C 0.94 2.80 -2.20
C 1.38 3.60 -1.15
N 0.61 3.93 -0.11
C -0.64 3.46 -0.10
C -1.86 0.06 0.30
H 2.35 -0.12 -1.85
H 3.67 -0.95 -1.02
H 3.64 0.81 -1.10
H 1.61 0.87 0.32
H 2.91 0.03 1.16
H 0.65 -1.29 -0.39
H 2.74 -3.47 2.81
H 1.10 -3.93 2.37
H 2.16 -1.17 3.10
H 0.74 -1.98 3.77
H 0.30 -0.12 2.01
H -0.72 -2.94 1.43
H -1.43 -1.78 2.55
H -2.17 -3.24 -0.36
H -3.45 -2.32 -2.26
H -3.66 0.13 -2.56
H -3.15 2.33 -1.87
H -3.08 2.56 -0.13
H -0.73 1.67 -2.96
H 1.60 2.56 -3.02
H 2.39 3.98 -1.14
H -1.25 3.74 0.75
H -1.40 0.74 1.01

Rotational constants (GHz): 0.373, 0.231, 0.172